## Computed reaction enthalpies from bond strengths (gas phase, 298.15 K, bond dissociation enthalpies in kcal/mol, ±0.5 kcal/mol)

CN(C)CN=CCBr + Cl → CN(C)CCl + N=CCBr: ΔH 0.5 kcal/mol
  broken: C-N in CN(C)CN=CCBr 70.7, Cl-H in Cl 103.0
  formed: C-Cl in CN(C)CCl 81.9, N-H in N=CCBr 91.3

CN(C)CN=CCC=O + O → CN(C)CO + N=CCC=O: ΔH 7.6 kcal/mol
  broken: C-N in CN(C)CN=CCC=O 69.6, O-H in O 118.6
  formed: C-O in CN(C)CO 90.2, N-H in N=CCC=O 90.4